**Calculated geometry and vibrations (gas phase, Å, at the energy minimum)**

CC[C@@H]1C[C@H](SC)[C@H]1NC, C8H17NS

Frequencies (harmonic, cm-1): 52, 64, 83, 87, 113, 164, 178, 186, 216, 242, 291, 310, 323, 395, 450, 516, 585, 734, 747, 779, 805, 857, 931, 943, 959, 974, 988, 1015, 1021, 1046, 1091, 1099, 1131, 1157, 1161, 1182, 1196, 1233, 1239, 1256, 1288, 1296, 1314, 1342, 1355, 1371, 1415, 1417, 1462, 1476, 1486, 1491, 1495, 1500, 1505, 1507, 1513, 1528, 2995, 3017, 3025, 3030, 3033, 3039, 3041, 3054, 3069, 3080, 3105, 3115, 3122, 3124, 3125, 3144, 3518
Zero-point energy: 635.2 kJ/mol
Entropy at 298.15 K (vibrations below 60 cm^-1 counted as 60): 468.9 J/(mol K)
Rotational constants (GHz): 1.344, 0.742, 0.514

27
C8H17NS
C 0.806 0.060 -0.429
H 0.388 2.396 3.724
C 2.140 -0.195 -2.428
H -0.499 3.031 2.339
H -0.836 -0.855 1.450
C -1.042 -0.134 0.657
H 2.669 0.371 -3.192
C -0.132 2.117 2.808
H 1.650 1.956 1.601
H -2.654 -2.560 0.001
N 1.547 0.724 -1.465
H -1.065 -0.185 -1.532
H 0.939 1.378 -1.943
H -2.324 -3.884 -1.129
H -2.736 -2.279 -1.756
H -0.999 1.516 3.085
C -0.542 -0.669 -0.703
H -0.317 1.830 0.071
H -2.076 0.195 0.720
S -0.456 -2.438 -0.986
H 1.478 -0.625 0.096
C -2.218 -2.815 -0.963
H 1.413 -0.854 -2.914
C 0.778 1.350 1.859
H 2.866 -0.824 -1.912
C 0.066 0.944 0.588
H 1.154 0.450 2.352

Nc1cnc(-c2ccccc2)nc1, C10H9N3

Frequencies (harmonic, cm-1): 40, 66, 142, 174, 246, 311, 338, 348, 410, 419, 463, 470, 548, 587, 624, 629, 659, 705, 735, 758, 826, 859, 867, 928, 954, 959, 1001, 1009, 1017, 1045, 1050, 1090, 1094, 1106, 1171, 1194, 1227, 1269, 1323, 1334, 1350, 1354, 1448, 1480, 1488, 1536, 1600, 1634, 1636, 1652, 1668, 3146, 3148, 3180, 3190, 3202, 3217, 3218, 3566, 3667
Zero-point energy: 456.8 kJ/mol
Entropy at 298.15 K (vibrations below 60 cm^-1 counted as 60): 417.5 J/(mol K)
Rotational constants (GHz): 2.949, 0.424, 0.371

22
C10H9N3
H -3.171 -0.512 2.867
H 2.738 -0.006 -2.248
C 0.049 -1.823 1.187
H -0.291 2.998 -1.860
N 1.267 -0.306 -0.841
C 0.156 0.191 -0.284
C 1.334 1.631 -2.235
H -0.138 -3.511 2.490
H -2.204 -2.680 3.572
C -0.493 -0.600 0.785
C -1.658 -0.135 1.399
C -1.726 -2.099 2.795
H 0.950 -2.177 0.710
H 1.694 3.326 -3.287
C 0.176 2.057 -1.589
H 2.890 2.179 -3.414
N 1.905 2.342 -3.286
C -0.565 -2.566 2.187
C 1.840 0.407 -1.801
C -2.269 -0.881 2.398
H -2.073 0.810 1.083
N -0.410 1.355 -0.628

NC(=O)[C@@H]1CCC[C@@H](CO)N1, C7H14N2O2

Frequencies (harmonic, cm-1): 38, 90, 108, 139, 183, 205, 275, 310, 321, 382, 393, 446, 494, 512, 536, 573, 625, 654, 729, 801, 823, 868, 885, 910, 924, 977, 1000, 1029, 1078, 1090, 1106, 1119, 1137, 1167, 1208, 1218, 1257, 1293, 1313, 1319, 1343, 1363, 1369, 1381, 1390, 1402, 1421, 1446, 1489, 1496, 1506, 1511, 1530, 1626, 1756, 2986, 2999, 3023, 3024, 3045, 3047, 3082, 3088, 3092, 3098, 3494, 3610, 3752, 3760
Zero-point energy: 578.2 kJ/mol
Entropy at 298.15 K (vibrations below 60 cm^-1 counted as 60): 428.4 J/(mol K)
Rotational constants (GHz): 1.895, 0.784, 0.658

25
C7H14N2O2
H -0.618 1.551 1.249
H -0.178 1.096 -1.307
O 2.773 -0.423 -1.791
C -2.089 -0.501 -0.038
C 0.667 0.476 -0.979
H 1.513 2.109 0.110
O -2.370 -0.237 -1.192
H -2.788 -0.651 1.905
H 2.376 -1.184 -1.352
H 0.715 1.335 2.372
C 1.687 0.426 -2.106
N 0.242 -0.914 -0.744
C -0.713 -1.074 0.342
H -0.880 -2.148 0.475
H -0.213 -1.235 -1.592
H -3.927 -0.104 0.727
C 1.253 1.066 0.294
N -2.985 -0.350 0.972
H 2.094 1.420 -2.287
C -0.128 -0.508 1.633
H 1.191 0.092 -3.025
H -0.825 -0.626 2.464
H 0.755 -1.100 1.879
C 0.272 0.949 1.453
H 2.176 0.536 0.537